# Isomers, calculated (gas phase, 298.15 K, ±0.016 eV)

## C12H22N2O2S

| isomer | ΔH relative to the lowest isomer listed (eV) |
| --- | --- |
| O=S(=O)([C@H]1CCCNCC1)[C@H]1CN[C@H]2CC[C@@H]12 | 0.000 |
| O=S(=O)([C@H]1CCCNCC1)[C@H]1CN[C@@H]2CC[C@@H]21 | 0.062 |
| O=S(=O)([C@H]1CCCNCC1)[C@H]1CN[C@@H]2CC[C@H]21 | 1.009 |
| O=S(=O)([C@H]1CCCNCC1)[C@H]1CN[C@H]2CC[C@H]12 | 1.017 |

## C6H5BrO

| isomer | ΔH relative to the lowest isomer listed (eV) |
| --- | --- |
| Oc1cccc(Br)c1 | 0.000 |
| O=C1C=CC=C[C@H]1Br | 0.867 |
| Br/C=C/c1ccco1 | 1.169 |

## C7H14O3S

| isomer | ΔH relative to the lowest isomer listed (eV) |
| --- | --- |
| CO[C@H]1CC[C@H](S(C)(=O)=O)C1 | 0.000 |
| CC(C)[C@H](O)C(=O)C[S@](C)=O | 0.048 |
| COC(CS)(CC(C)=O)OC | 0.169 |
| CCC/C=C/COS(C)(=O)=O | 0.182 |
| C=C(C)COCOC[S@](C)=O | 1.572 |